**Electron affinities of radicals (computed, gas phase, 298.15 K, from a machine-learned potential, ±0.02 eV)**

radical	anion	electron affinity (eV)
CC([NH])[Si](C)(C)C	CC([NH-])[Si](C)(C)C	0.813
CC[C](N)C#N	CC[C-](N)C#N	0.864
CC([NH])[SiH3]	CC([NH-])[SiH3]	1.005
CC([NH])c1ccc(N)cc1	CC([NH-])c1ccc(N)cc1	1.031
CC([NH])c1cccs1	CC([NH-])c1cccs1	1.248
CC([NH])c1ccc(Cl)cc1	CC([NH-])c1ccc(Cl)cc1	1.334
CC([NH])c1ccncc1	CC([NH-])c1ccncc1	1.368
CC([NH])c1ccc(C#N)cc1	CC([NH-])c1ccc(C#N)cc1	1.563
CC(N)c1ccc([NH])cc1	CC(N)c1ccc([NH-])cc1	1.652
CCC([NH])C#N	CCC([NH-])C#N	1.653
CC([NH])c1ccc([N+](=O)[O-])cc1	CC([NH-])c1ccc([N+](=O)[O-])cc1	1.731
CC(N)[S]	CC(N)[S-]	2.173